**Bond dissociation enthalpies (computed, isolated molecules, 298.15 K, ±3 kJ/mol)**

CC(=O)OCOC(=O)c1cccc(C=O)c1:

bond	radicals formed	bond dissociation enthalpy (kJ/mol)
C-O	CC([O])=O + [CH2]OC(=O)c1cccc(C=O)c1	375
C-O	[CH2]OC(C)=O + [O]C(=O)c1cccc(C=O)c1	380
C-H	CC(=O)OCOC(=O)c1cccc([C]=O)c1 + hydrogen atom ([H])	382
C-C	methyl radical ([CH3]) + O=[C]OCOC(=O)c1cccc(C=O)c1	400
C-O	acetyl radical (C[C]=O) + [O]COC(=O)c1cccc(C=O)c1	405
C-O	CC(=O)OC[O] + O=[C]c1cccc(C=O)c1	408
C-H	[CH2]C(=O)OCOC(=O)c1cccc(C=O)c1 + hydrogen atom ([H])	412
C-C	CC(=O)OCOC(=O)c1c[c]ccc1 + formyl radical ([CH]=O)	414
C-H	CC(=O)O[CH]OC(=O)c1cccc(C=O)c1 + hydrogen atom ([H])	423
C-C	CC(=O)OCO[C]=O + O=Cc1c[c]ccc1	451
C-H	CC(=O)OCOC(=O)c1c[c]cc(C=O)c1 + hydrogen atom ([H])	474
C-H	CC(=O)OCOC(=O)c1cc[c]c(C=O)c1 + hydrogen atom ([H])	478
C-H	CC(=O)OCOC(=O)c1[c]ccc(C=O)c1 + hydrogen atom ([H])	478
C-H	CC(=O)OCOC(=O)c1[c]c(C=O)ccc1 + hydrogen atom ([H])	480

CC(=O)OCOC(=O)c1cccc(CN)c1:

bond	radicals formed	bond dissociation enthalpy (kJ/mol)
C-N	[CH2]c1cccc(C(=O)OCOC(C)=O)c1 + amino radical ([NH2])	308
C-H	CC(=O)OCOC(=O)c1cccc([CH]N)c1 + hydrogen atom ([H])	335
C-O	CC([O])=O + [CH2]OC(=O)c1cccc(CN)c1	375
C-O	[CH2]OC(C)=O + NCc1cccc(C([O])=O)c1	376
C-C	methyl radical ([CH3]) + NCc1cccc(C(=O)OCO[C]=O)c1	399
C-C	CC(=O)OCOC(=O)c1c[c]ccc1 + [CH2]N	401
C-O	acetyl radical (C[C]=O) + NCc1cccc(C(=O)OC[O])c1	405
C-O	CC(=O)OC[O] + NCc1cccc([C]=O)c1	405
C-H	[CH2]C(=O)OCOC(=O)c1cccc(CN)c1 + hydrogen atom ([H])	412
N-H	CC(=O)OCOC(=O)c1cccc(C[NH])c1 + hydrogen atom ([H])	418
C-H	CC(=O)O[CH]OC(=O)c1cccc(CN)c1 + hydrogen atom ([H])	421
C-C	CC(=O)OCO[C]=O + NCc1c[c]ccc1	453
C-H	CC(=O)OCOC(=O)c1c[c]cc(CN)c1 + hydrogen atom ([H])	472
C-H	CC(=O)OCOC(=O)c1cc[c]c(CN)c1 + hydrogen atom ([H])	472
C-H	CC(=O)OCOC(=O)c1[c]c(CN)ccc1 + hydrogen atom ([H])	476
C-H	CC(=O)OCOC(=O)c1[c]ccc(CN)c1 + hydrogen atom ([H])	478

CC(=O)OCOC(=O)c1cccc(O)c1:

bond	radicals formed	bond dissociation enthalpy (kJ/mol)
O-H	CC(=O)OCOC(=O)c1cccc([O])c1 + hydrogen atom ([H])	374
C-O	CC([O])=O + [CH2]OC(=O)c1cccc(O)c1	375
C-O	[CH2]OC(C)=O + [O]C(=O)c1cccc(O)c1	378
C-C	methyl radical ([CH3]) + O=[C]OCOC(=O)c1cccc(O)c1	399
C-O	acetyl radical (C[C]=O) + [O]COC(=O)c1cccc(O)c1	405
C-O	CC(=O)OC[O] + O=[C]c1cccc(O)c1	406
C-H	[CH2]C(=O)OCOC(=O)c1cccc(O)c1 + hydrogen atom ([H])	412
C-H	CC(=O)O[CH]OC(=O)c1cccc(O)c1 + hydrogen atom ([H])	422
C-C	CC(=O)OCO[C]=O + Oc1c[c]ccc1	453
C-O	CC(=O)OCOC(=O)c1c[c]ccc1 + hydroxyl radical ([OH])	468
C-H	CC(=O)OCOC(=O)c1c[c]cc(O)c1 + hydrogen atom ([H])	473
C-H	CC(=O)OCOC(=O)c1cc[c]c(O)c1 + hydrogen atom ([H])	477
C-H	CC(=O)OCOC(=O)c1[c]c(O)ccc1 + hydrogen atom ([H])	480
C-H	CC(=O)OCOC(=O)c1[c]ccc(O)c1 + hydrogen atom ([H])	481

CC(=O)OCOC(=O)c1cccc(OC(C)=O)c1:

bond	radicals formed	bond dissociation enthalpy (kJ/mol)
C-O	CC(=O)OCOC(=O)c1cccc([O])c1 + acetyl radical (C[C]=O)	320
C-O	CC([O])=O + [CH2]OC(=O)c1cccc(OC(C)=O)c1	371
C-O	[CH2]OC(C)=O + CC(=O)Oc1cccc(C([O])=O)c1	374
C-C	CC(=O)OCOC(=O)c1cccc(O[C]=O)c1 + methyl radical ([CH3])	391
C-C	methyl radical ([CH3]) + CC(=O)Oc1cccc(C(=O)OCO[C]=O)c1	393
C-O	acetyl radical (C[C]=O) + CC(=O)Oc1cccc(C(=O)OC[O])c1	400
C-O	CC(=O)OC[O] + CC(=O)Oc1cccc([C]=O)c1	402
C-H	[CH2]C(=O)Oc1cccc(C(=O)OCOC(C)=O)c1 + hydrogen atom ([H])	408
C-H	[CH2]C(=O)OCOC(=O)c1cccc(OC(C)=O)c1 + hydrogen atom ([H])	408
C-O	CC(=O)OCOC(=O)c1c[c]ccc1 + CC([O])=O	414
C-H	CC(=O)O[CH]OC(=O)c1cccc(OC(C)=O)c1 + hydrogen atom ([H])	417
C-C	CC(=O)OCO[C]=O + CC(=O)Oc1c[c]ccc1	448
C-H	CC(=O)OCOC(=O)c1c[c]cc(OC(C)=O)c1 + hydrogen atom ([H])	470
C-H	CC(=O)OCOC(=O)c1cc[c]c(OC(C)=O)c1 + hydrogen atom ([H])	476
C-H	CC(=O)OCOC(=O)c1[c]ccc(OC(C)=O)c1 + hydrogen atom ([H])	479
C-H	CC(=O)OCOC(=O)c1[c]c(OC(C)=O)ccc1 + hydrogen atom ([H])	479